## Computed electron affinities of radicals (isolated molecules, 298.15 K, from a machine-learned potential, ±3 kJ/mol)

radical	anion	electron affinity (kJ/mol)
[CH2]C(=O)Nc1cc(C)cc(C(C)C)c1	[CH2-]C(=O)Nc1cc(C)cc(C(C)C)c1	185.2
CC(=O)[N]c1cc(C)cc(C(C)C)c1	CC(=O)[N-]c1cc(C)cc(C(C)C)c1	252.9
CC([S])P(CC=O)c1ccc(S(N)(=O)=O)cc1C=NO	CC([S-])P(CC=O)c1ccc(S(N)(=O)=O)cc1C=NO	291.1
CC(S)P([CH]C=O)c1ccc(S(N)(=O)=O)cc1C=NO	CC(S)P([CH-]C=O)c1ccc(S(N)(=O)=O)cc1C=NO	279.2
CC(S)P(CC=O)c1ccc(S([NH])(=O)=O)cc1C=NO	CC(S)P(CC=O)c1ccc(S([NH-])(=O)=O)cc1C=NO	360.9
CC(S)P(CC=O)c1ccc(S(N)(=O)=O)cc1C=N[O]	CC(S)P(CC=O)c1ccc(S(N)(=O)=O)cc1C=N[O-]	244.0